Vibrations, computed (isolated molecules, harmonic):

CN[C@]1(/C=N/O)CCS[C@H]1F, C6H11FN2OS

Vibrational wavenumbers, cm⁻¹: 61, 92, 102, 140, 164, 186, 203, 270, 314, 317, 371, 372, 408, 443, 460, 507, 606, 688, 705, 761, 799, 817, 886, 938, 963, 974, 1008, 1021, 1065, 1088, 1125, 1155, 1178, 1194, 1240, 1246, 1258, 1294, 1313, 1347, 1359, 1437, 1459, 1481, 1499, 1502, 1511, 1533, 1703, 2997, 3070, 3084, 3090, 3113, 3129, 3130, 3133, 3140, 3514, 3844
Zero-point energy: 111.2 kcal/mol
Entropy at 298.15 K (vibrations below 60 cm^-1 counted as 60): 442.6 J/(mol K)
Rotational constants (GHz): 1.432, 0.728, 0.590

CN[C@]1(/C=N\O)CCS[C@H]1F, C6H11FN2OS

Vibrational wavenumbers, cm⁻¹: 64, 85, 112, 148, 181, 202, 226, 270, 285, 315, 392, 416, 439, 446, 529, 550, 605, 707, 726, 801, 810, 830, 886, 889, 909, 971, 1000, 1010, 1058, 1087, 1116, 1145, 1165, 1197, 1212, 1253, 1284, 1314, 1342, 1357, 1360, 1380, 1464, 1483, 1492, 1505, 1508, 1538, 1698, 3000, 3070, 3085, 3091, 3120, 3124, 3132, 3145, 3197, 3552, 3842
Zero-point energy: 111.7 kcal/mol
Entropy at 298.15 K (vibrations below 60 cm^-1 counted as 60): 436.5 J/(mol K)
Rotational constants (GHz): 1.523, 0.722, 0.699

CN[C@]1(C=O)C[C@H](/C(C)=N/O)C[C@H]2CCC[C@H]21, C13H22N2O2

Vibrational wavenumbers, cm⁻¹: 44, 52, 70, 96, 104, 115, 134, 163, 170, 199, 234, 248, 278, 294, 315, 318, 335, 359, 368, 377, 410, 422, 450, 509, 532, 565, 590, 627, 681, 744, 772, 788, 818, 838, 858, 876, 896, 916, 940, 951, 967, 984, 1006, 1017, 1037, 1040, 1047, 1051, 1070, 1099, 1123, 1137, 1148, 1158, 1168, 1192, 1205, 1233, 1256, 1268, 1279, 1290, 1300, 1313, 1332, 1335, 1338, 1349, 1354, 1367, 1377, 1388, 1393, 1407, 1408, 1414, 1460, 1483, 1486, 1490, 1496, 1497, 1499, 1509, 1515, 1516, 1533, 1706, 1770, 2912, 3012, 3014, 3033, 3035, 3039, 3042, 3045, 3050, 3057, 3068, 3088, 3093, 3098, 3098, 3106, 3109, 3119, 3126, 3145, 3518, 3848
Zero-point energy: 215.7 kcal/mol
Entropy at 298.15 K (vibrations below 60 cm^-1 counted as 60): 549.6 J/(mol K)
Rotational constants (GHz): 0.614, 0.360, 0.273